Calculated isomers (gas phase, 298.15 K)

**C11H17N (±0.9 kJ/mol)**

isomer: enthalpy above the lowest of these (kJ/mol)
- C=C(C)/C=C/C=C\C=C/N(C)C: 23.0
- C=C(C)/C=C/C=C/C=C\N(C)C: 16.5
- C=C(C)/C=C/C=C\C=C\N(C)C: 2.4
- C=C(C)/C=C/C=C/C=C/N(C)C: 0.0

**C8H13N (±0.8 kJ/mol)**

- CC(C)[C@H]1CC[C@H]1C#N: 2.6
- CC(C)[C@H]1CC[C@@H]1C#N: 0.0

**C19H15N3O2 (±4 kJ/mol)**

- O=C(O[C@H]1Cc2cc(Cc3nccnn3)ccc21)c1ccccc1: 265.9
- O=C(Nc1cnccc1C(=O)Nc1ccccc1)c1ccccc1: 0.0